Calculated bond strengths of C=CCCC(C=C)C(C)C (isolated molecules, 298.15 K, machine-learned potential, ±0.5 kcal/mol)

bond: radicals formed, bond dissociation enthalpy (kcal/mol)
- C-C: [CH]=C + [CH2]CC(C=C)C(C)C, 100.6
- C-C: [CH2]C=C + [CH2]C(C=C)C(C)C, 74.6
- C-C: [CH2]CC=C + C=C[CH]C(C)C, 74.1
- C-C: C=CCC[CH]C(C)C + [CH]=C, 99.0
- C-C: C=C[CH]CCC=C + C[CH]C, 72.4
- C-C: C=CCCC([CH]C)C=C + [CH3], 87.2
- C-H: [CH]=CCCC(C=C)C(C)C + [H], 111.4
- C-H: C=[C]CCC(C=C)C(C)C + [H], 107.5
- C-H: C=C[CH]CC(C=C)C(C)C + [H], 85.5
- C-H: C=CC[CH]C(C=C)C(C)C + [H], 98.3
- C-H: C=CCC[C](C=C)C(C)C + [H], 84.9
- C-H: C=[C]C(CCC=C)C(C)C + [H], 106.9
- C-H: [CH]=CC(CCC=C)C(C)C + [H], 111.1
- C-H: C=CCCC(C=C)[C](C)C + [H], 96.5
- C-H: [CH2]C(C)C(C=C)CCC=C + [H], 101.3